A relaxed molecule, calculated positions (Å). Atoms in the order of the SMILES, hydrogens last

**Nc1ccc(CSSCOc2ccccc2)cc1**

Aromatic bonds: C2:C3, C2:C18, C3:C4, C4:C5, C5:C17, C11:C12, C11:C16, C12:C13, C13:C14, C14:C15, C15:C16, C17:C18

Angles: N1–C2–C3 120°, N1–C2–C18 121°, C3–C2–C18 119°, C2–C3–C4 120°, C3–C4–C5 121°, C4–C5–C6 121°, C4–C5–C17 118°, C6–C5–C17 121°, C5–C6–S7 114°, C6–S7–S8 103°, S7–S8–C9 102°, S8–C9–O10 115°, C9–O10–C11 119°, O10–C11–C12 125°, O10–C11–C16 115°, C12–C11–C16 120°, C11–C12–C13 119°, C12–C13–C14 121°, C13–C14–C15 119°, C14–C15–C16 120°, C11–C16–C15 120°, C5–C17–C18 121°, C2–C18–C17 120°

33
Nc1ccc(CSSCOc2ccccc2)cc1
N 2.715 -3.490 -0.979
C 1.910 -2.718 -0.137
C 2.219 -2.596 1.222
C 1.461 -1.778 2.043
C 0.375 -1.060 1.542
C -0.438 -0.167 2.426
S 0.502 1.234 3.141
S 1.243 2.171 1.503
C -0.092 3.335 1.103
O -1.308 2.741 0.726
C -1.376 2.079 -0.468
C -0.352 2.026 -1.408
C -0.545 1.300 -2.582
C -1.738 0.634 -2.823
C -2.759 0.702 -1.878
C -2.583 1.419 -0.705
C 0.072 -1.184 0.189
C 0.827 -2.002 -0.643
H 2.242 -3.834 -1.798
H 3.210 -4.230 -0.510
H 3.061 -3.141 1.628
H 1.725 -1.685 3.090
H -1.302 0.232 1.898
H -0.789 -0.691 3.318
H 0.305 3.986 0.319
H -0.322 3.919 1.988
H 0.596 2.510 -1.236
H 0.257 1.253 -3.304
H -1.875 0.072 -3.735
H -3.696 0.191 -2.052
H -3.360 1.479 0.042
H -0.763 -0.637 -0.228
H 0.578 -2.075 -1.694